Geometry (calculated, isolated molecules, Å, at the energy minimum):

45
C17H22N4S2
N -1.966 -3.692 -1.957
C 0.071 -1.470 0.020
H 1.814 -1.153 1.257
C -1.715 -2.310 -1.613
H -0.517 -0.570 0.237
H 2.184 -1.793 -0.343
C 0.322 -3.882 1.019
H 0.439 1.956 3.496
C -0.214 -1.895 -1.423
H 0.040 -4.429 1.918
H -2.270 -2.110 -0.696
H 0.216 7.013 0.453
S -2.397 -1.241 -2.917
H -1.478 -3.937 -2.809
H 0.401 -2.765 -1.648
H 1.731 0.326 -1.257
C 0.732 4.990 0.065
H 1.553 2.699 -1.205
H 0.968 5.163 -0.976
C 0.120 4.549 2.768
H -0.113 4.366 3.809
C 0.552 3.467 1.962
H -2.067 -5.628 -1.266
H -1.256 0.594 -1.820
C -0.354 -2.514 1.058
C 1.400 1.331 0.441
H -2.302 -4.397 -0.033
H 0.421 -1.296 -3.250
H -0.130 -2.088 2.040
C 0.313 6.018 0.866
C 0.683 2.154 2.457
C -1.722 -4.658 -0.916
C 0.866 3.678 0.595
H -0.323 6.631 2.844
H -0.909 0.548 -3.559
N 1.876 0.243 -0.262
N 0.151 -0.842 -2.386
H 1.407 -3.773 1.036
C -1.033 -0.057 -2.665
C 1.293 2.576 -0.161
S 0.015 -4.982 -0.407
H -1.436 -2.651 1.045
C 1.549 -1.093 0.204
C 0.004 5.803 2.233
N 1.080 1.121 1.745
SMILES: c1ccc2cc(NC[C@@H]3CCSCN[C@@H]4SCN[C@@H]34)ncc2c1

45
C17H22N4S2
C 4.798 -1.418 3.200
H -0.959 0.674 0.280
H -0.629 4.407 -0.667
H -2.058 0.277 -4.924
C -3.005 2.019 0.927
C 2.722 -2.043 1.401
C 5.031 -2.266 2.088
C 2.494 -1.196 2.513
H 0.986 -0.020 3.510
C 4.027 -2.574 1.210
N -0.689 -2.032 0.025
C -3.045 0.974 -0.190
H -3.391 1.459 -1.100
N -2.072 -0.015 -2.847
H -0.379 2.810 0.024
H 3.355 -0.244 4.251
H 1.781 -2.956 -0.316
C -1.701 0.244 -0.396
C -1.109 0.306 -1.801
H -0.314 -0.445 -1.861
H -2.618 -1.697 -0.593
H -2.335 1.696 1.725
N 0.182 -0.931 1.869
C 0.405 -1.753 0.810
C 1.645 -2.311 0.543
N -1.294 2.786 -1.858
C 3.551 -0.893 3.407
S -2.569 3.697 0.407
C -1.374 0.102 -4.099
H 0.539 1.723 -1.690
C 1.192 -0.679 2.673
H 5.607 -1.192 3.879
H -0.487 -2.501 -0.840
C -1.883 -1.216 0.053
H -0.787 -0.794 -4.288
H -3.799 0.228 0.076
C -0.442 1.648 -2.172
H -2.277 -1.210 1.069
H -1.283 3.458 -2.609
H -3.995 2.147 1.364
H -2.803 0.688 -2.819
S -0.185 1.528 -3.960
C -1.068 3.413 -0.567
H 6.020 -2.676 1.935
H 4.214 -3.222 0.364
SMILES: c1ccc2cc(NC[C@@H]3CCSCN[C@@H]4SCN[C@H]34)ncc2c1

45
C17H22N4S2
H -4.461 -2.554 1.632
H -0.855 3.758 -0.307
H 2.621 0.990 -0.853
C -1.281 -5.025 -0.566
H -0.889 1.434 -1.579
H 0.512 -0.487 -0.997
N 1.839 4.024 0.394
H -3.819 -7.105 0.301
C 2.171 1.621 -0.078
C -1.087 -2.580 -0.146
H 0.870 5.841 0.256
H 0.246 1.973 0.756
C 2.677 3.062 -0.301
H -1.481 0.453 0.954
C 0.653 1.466 -0.126
S 4.399 3.036 0.299
C -3.771 -5.015 0.720
H 0.947 -0.508 0.714
H 0.650 1.943 -2.242
N -1.097 -0.187 0.277
C -2.007 -6.181 -0.437
C -3.265 -6.183 0.211
H -1.380 3.602 -1.975
C -3.508 -2.579 1.113
H 2.355 5.794 -0.712
H 2.683 3.299 -1.363
C -0.013 2.056 -1.380
C 0.308 -0.021 -0.028
H 4.634 0.648 0.625
N 2.707 1.167 1.204
H -4.730 -4.998 1.220
C -1.782 -3.803 -0.050
C 4.121 1.426 1.186
C -0.520 3.502 -1.312
H 4.530 1.486 2.190
H 2.277 4.305 1.261
C 1.493 5.207 -0.372
H -0.119 -2.551 -0.623
H -1.615 -7.106 -0.836
H -0.320 -5.032 -1.063
C -1.663 -1.437 0.375
S 0.607 4.796 -1.893
C -3.040 -3.811 0.597
H 2.272 1.717 1.938
N -2.868 -1.442 1.016
SMILES: c1ccc2cc(NC[C@@H]3CCSCN[C@H]4SCN[C@@H]34)ncc2c1

39
C17H20O2
H 0.727 -1.138 1.360
H 2.757 0.009 2.028
C -0.109 -0.646 -1.228
H 1.886 1.865 3.428
H -2.685 -3.220 -2.576
H 0.465 3.791 3.587
O 0.958 2.815 1.834
C 1.219 -0.906 -3.297
C -0.629 -2.754 -4.277
H 0.476 -0.413 2.929
C -0.788 2.052 3.386
H -1.350 -3.469 -4.652
C 1.975 1.964 2.343
C 0.093 -1.235 -2.504
C 1.403 -1.483 -4.529
H -2.028 0.375 2.909
H -0.123 1.442 3.999
C -1.211 -0.984 -0.480
H 2.077 0.760 0.600
C 0.471 -2.417 -5.027
H 0.619 0.067 -0.874
C -2.146 -1.929 -0.977
C 1.915 0.606 1.669
C -0.012 3.212 2.787
H -0.371 1.215 0.544
H 0.625 -2.865 -5.998
C -0.842 -2.175 -3.005
H -1.525 2.471 4.075
H 1.933 -0.188 -2.917
C -0.642 0.497 1.318
C -1.966 -2.503 -2.202
H 2.938 2.435 2.135
H -2.998 -2.171 -0.359
H 2.267 -1.221 -5.123
C -1.512 1.174 2.373
H -0.686 3.877 2.248
H -2.280 1.755 1.858
C 0.620 -0.180 1.871
O -1.520 -0.484 0.743
SMILES: c1ccc2cc(OC3CCCOCCC3)ccc2c1

41
C17H20N2OS
C -1.161 2.986 1.787
H -0.965 -2.026 -5.948
H -1.046 3.055 0.707
C 1.090 -1.379 -5.781
C 1.076 0.129 -0.961
C -0.389 0.726 2.321
C 1.742 -0.513 -3.615
C -0.536 -1.291 -3.996
H 1.331 -1.629 -6.805
H -1.537 -1.464 -3.623
H -0.665 -0.794 0.822
H -1.989 -2.525 3.539
H -3.326 -0.621 3.122
C 2.047 -0.845 -4.956
H -0.890 -0.591 -1.426
C 0.445 -0.243 3.156
H -1.241 3.990 2.193
H -1.160 0.825 0.296
H 0.103 2.473 3.467
H 3.051 -0.670 -5.320
H 1.451 -0.339 2.748
C 0.432 -0.738 -3.124
O 0.883 0.488 0.334
H -1.680 0.962 3.995
H 0.519 0.152 4.180
C -1.791 0.705 2.929
N -2.371 -0.616 2.784
C -0.005 2.197 2.416
H 0.329 -2.245 3.590
N -0.212 -1.549 3.098
H 3.118 0.777 -0.770
C 2.389 0.354 -1.447
H 0.933 2.410 1.905
H 3.713 0.214 -3.104
C 2.710 0.041 -2.736
C -0.215 -1.604 -5.294
H -1.598 -1.200 4.669
S -2.708 2.067 2.149
C -0.419 0.264 0.869
C 0.114 -0.408 -1.780
C -1.570 -1.524 3.610
SMILES: c1ccc2cc(OC[C@@]34CCS[C@H]3NCNC4)ccc2c1